## Bond lengths and angles of C=Cc1ccc2c(c1C(=O)O)CCC2, calculated (gas phase, atoms numbered as in the SMILES, hydrogens last)

{"bond": "C1=C2", "length_angstrom": 1.336}
{"bond": "C2-C3", "length_angstrom": 1.475}
{"bond": "C3:C4", "length_angstrom": 1.398}
{"bond": "C4:C5", "length_angstrom": 1.389}
{"bond": "C5:C6", "length_angstrom": 1.386}
{"bond": "C6:C7", "length_angstrom": 1.395}
{"bond": "C7:C8", "length_angstrom": 1.396}
{"bond": "C8-C9", "length_angstrom": 1.488}
{"bond": "C9=O10", "length_angstrom": 1.206}
{"bond": "C9-O11", "length_angstrom": 1.351}
{"bond": "C7-C12", "length_angstrom": 1.511}
{"bond": "C12-C13", "length_angstrom": 1.537}
{"bond": "C13-C14", "length_angstrom": 1.536}
{"bond": "C8:C3", "length_angstrom": 1.411}
{"bond": "C14-C6", "length_angstrom": 1.505}

{"angle": "C1-C2-C3", "value_degrees": 123.4}
{"angle": "C2-C3-C4", "value_degrees": 119.2}
{"angle": "C2-C3-C8", "value_degrees": 122.3}
{"angle": "C4-C3-C8", "value_degrees": 118.5}
{"angle": "C3-C4-C5", "value_degrees": 121.8}
{"angle": "C4-C5-C6", "value_degrees": 119.2}
{"angle": "C5-C6-C7", "value_degrees": 120.4}
{"angle": "C5-C6-C14", "value_degrees": 129.0}
{"angle": "C7-C6-C14", "value_degrees": 110.7}
{"angle": "C6-C7-C8", "value_degrees": 120.5}
{"angle": "C6-C7-C12", "value_degrees": 109.7}
{"angle": "C8-C7-C12", "value_degrees": 129.8}
{"angle": "C7-C8-C9", "value_degrees": 119.9}
{"angle": "C7-C8-C3", "value_degrees": 119.7}